**Bond strengths of CC(=O)C(C)(O)O (computed, gas phase, 298.15 K, some bonds left out, ±1.8 kJ/mol)**

bond  radicals formed                           bond dissociation enthalpy (kJ/mol)
C-C   CC(=O)[C](O)O + methyl radical ([CH3])    301
C-C   acetyl radical (C[C]=O) + C[C](O)O        339
C-O   C[C](O)C(C)=O + hydroxyl radical ([OH])   344
C-C   methyl radical ([CH3]) + CC(O)(O)[C]=O    368
C-H   [CH2]C(=O)C(C)(O)O + hydrogen atom ([H])  402
C-H   [CH2]C(O)(O)C(C)=O + hydrogen atom ([H])  430